Geometry, calculated (gas phase, Å, at the energy minimum)

29
C13H12N2O2
H -2.077 3.422 -0.542
H -1.519 -5.320 0.543
C -1.389 2.595 -0.663
N 1.232 4.356 1.226
C -0.904 0.401 -1.518
C -0.108 2.683 -0.102
C 0.767 1.601 -0.258
C 0.371 0.469 -0.963
N -1.080 -3.844 1.907
C -1.784 1.465 -1.364
C 1.349 -0.664 -1.146
C 0.146 -2.490 -0.223
C -0.459 -3.731 -0.415
H 0.549 -0.967 1.270
O 2.309 3.465 1.185
C -1.048 -4.355 0.670
H 2.054 -0.698 -0.313
C -0.499 -2.656 2.065
H 1.918 -0.525 -2.064
H -1.206 -0.487 -2.057
H -0.456 -4.187 -1.394
C 0.187 3.923 0.624
H -0.529 -2.242 3.065
O 0.720 -1.927 -1.313
H -2.777 1.412 -1.786
H 2.983 3.951 1.664
C 0.123 -1.933 1.051
H -0.624 4.640 0.675
H 1.751 1.641 0.179

Structure: O/N=C\c1cccc(COc2ccncc2)c1

17
C7H7NO2
C -1.456 1.642 -0.562
H -0.358 2.777 -2.032
H 2.533 0.824 -1.947
H 1.681 -0.605 -0.380
C 0.771 1.120 -1.287
C -0.309 -1.404 1.278
C -1.435 0.549 0.300
H 1.272 -3.695 2.285
O 1.821 1.451 -2.091
N 0.703 -2.177 1.372
C 0.806 0.029 -0.435
H -2.333 2.270 -0.613
O 0.457 -3.190 2.304
C -0.360 1.934 -1.357
C -0.304 -0.261 0.366
H -2.292 0.324 0.919
H -1.195 -1.589 1.881

Structure: O/N=C/c1cccc(O)c1

20
C8H6F3NO2
H -0.274 -2.202 2.427
H -0.098 -0.160 -1.341
N 0.336 2.309 -1.622
C -0.134 -1.281 1.881
O -0.467 -2.564 -0.031
C -0.582 -2.747 -1.360
O 0.550 3.599 -2.108
F 0.530 -2.424 -2.020
F -1.580 -2.042 -1.891
C 0.296 1.084 1.787
C 0.406 2.294 -0.348
H 0.609 3.209 0.202
C 0.216 1.050 0.399
C 0.120 -0.083 2.525
C -0.041 -0.158 -0.265
H 0.471 3.483 -3.057
C -0.211 -1.302 0.491
H 0.182 -0.058 3.603
H 0.495 2.021 2.288
F -0.825 -4.028 -1.559

Structure: O/N=C/c1cccc(OC(F)(F)F)c1

26
C12H10N2O2
H -3.368 -1.273 2.217
H 3.585 2.531 -2.591
C 2.882 -0.374 -1.329
C -2.106 -0.645 0.595
H -2.509 1.285 -2.626
H 0.831 -1.989 2.746
H -0.579 -0.161 -0.847
N -3.426 0.489 -1.228
C 1.993 -0.043 -0.312
H -4.242 -0.383 0.324
O 1.550 -1.067 0.488
C -3.285 -0.166 -0.135
H 2.019 3.283 -0.817
H 0.977 1.571 0.684
C 3.121 1.813 -1.928
H 3.142 -1.412 -1.488
C -0.001 -1.622 2.162
C 1.663 1.288 -0.101
H -1.510 -2.138 3.591
O -2.215 0.802 -1.850
C 0.242 -1.059 0.916
C -0.790 -0.578 0.122
C -2.353 -1.215 1.850
C -1.308 -1.701 2.623
C 2.242 2.233 -0.937
N 3.444 0.533 -2.127

Structure: O/N=C\c1cccc(Oc2cccnc2)c1

32
C15H11N3O2S
C -2.626 -1.884 1.306
H -5.440 -2.895 0.014
S 1.787 -0.860 1.902
C 0.066 -1.109 1.558
H 3.389 1.371 2.687
H -0.389 -0.867 3.646
C -3.645 -2.564 -1.145
C -0.799 -1.139 2.684
C -2.107 -1.519 2.572
O 0.318 -1.425 -0.818
C -0.423 -1.439 0.306
C 3.066 1.539 1.671
C -4.401 -2.591 0.047
C 2.976 2.862 -0.328
H 0.907 1.213 -2.569
H 3.239 3.730 -0.912
C 2.218 0.626 1.047
H -4.107 -2.842 -2.081
C 3.455 2.665 0.958
H -2.767 -1.554 3.426
N -3.932 -2.266 1.230
C -1.786 -1.831 0.169
O 1.193 2.937 -4.170
N 1.830 3.025 -2.939
N 1.775 0.793 -0.200
H 4.113 3.393 1.411
H 0.976 -0.700 -0.724
C 2.126 1.900 -0.869
H -1.706 -2.140 -1.964
H 1.464 3.745 -4.611
C 1.558 2.008 -2.217
C -2.332 -2.181 -1.085

Structure: O/N=C/c1cccc(Sc2ccc3ncccc3c2O)n1

21
C10H8N2O
H 1.693 -3.201 -0.638
N -1.271 3.038 0.670
C -0.911 1.839 0.943
C -1.426 0.463 -1.076
N 2.327 -2.186 1.020
H -0.777 1.692 2.007
H 1.148 0.751 2.174
C -1.228 -0.682 -1.873
H -1.847 -0.830 -2.747
H -1.630 4.201 -0.724
C 0.535 -1.394 -0.396
C 1.206 -0.111 1.527
O -1.436 3.262 -0.700
C -0.265 -1.598 -1.543
H 2.810 -0.981 2.630
C 2.146 -1.075 1.782
H -2.194 1.170 -1.347
C -0.667 0.693 0.053
C 0.345 -0.249 0.411
C 1.545 -2.318 -0.024
H -0.103 -2.481 -2.147

Structure: O/N=C\c1cccc2cnccc12